## Conformers of Nc1ccc([C@H]2C[C@@H]3CCC[C@H]2C3)cc1, calculated (isolated molecules, atoms numbered as in the SMILES, hydrogens last, machine-learned potential, ±0.1 kcal/mol)

| conformer | shape | ΔE (kcal/mol) |
| --- | --- | --- |
| 1 | H16-N1-C2-C3 -156°; C4-C5-C6-C7 -40°; C7 on C8 axial; C6 on C12 axial | 0.00 |
| 2 | H16-N1-C2-C3 155°; C4-C5-C6-C7 -90°; C7 on C8 axial; C6 on C12 axial | 0.34 |
| 3 | H16-N1-C2-C3 156°; C4-C5-C6-C7 -59° | 5.41 |
| 4 | H16-N1-C2-C3 -156°; C4-C5-C6-C7 -168° | 6.76 |